Reaction enthalpies from bond strengths (calculated, isolated molecules, 298.15 K, bond dissociation enthalpies in kJ/mol, from a machine-learned potential, ±2 kJ/mol):

CP(C)C=CC1CC1OC(F)(F)F + OO → OC1CC1OC(F)(F)F + CP(C)C=CO; broken C-C in CP(C)C=CC1CC1OC(F)(F)F 462.0, O-O in OO 209.5; formed C-O in OC1CC1OC(F)(F)F 430.0, C-O in CP(C)C=CO 466.3; ΔH 671.5 - 896.3 = -224.8 kJ/mol

CSC=CC1CC1B(O)O + [H][H] → OB(O)C1CC1C=CS + C; broken S-C in CSC=CC1CC1B(O)O 268.9, H-H in [H][H] 435.4; formed S-H in OB(O)C1CC1C=CS 324.8, C-H in C 438.0; ΔH 704.3 - 762.8 = -58.5 kJ/mol